# Dissociation curves, computed (gas phase, molecules kept rigid in the shapes that they have in contact, zero with the same shapes far apart, from a machine-learned potential, ±0.1 kcal/mol)

## CF and CC(C)C, C···C

distance (Å),energy (kcal/mol)
3.60,-0.6
3.80,-1.2
4.00,-1.4
4.20,-1.3
4.40,-1.1
4.70,-0.9
5.00,-0.7
5.50,-0.4
6.00,-0.2
7.00,-0.1
8.00,0.0
10.00,0.0

## O=COCCF and CC, C···C

distance (Å),energy (kcal/mol)
3.15,-0.7
3.35,-1.7
3.55,-2.0
3.75,-1.8
3.95,-1.6
4.25,-1.2
4.55,-0.9
5.05,-0.5
5.55,-0.3
6.55,-0.1
7.55,0.0
9.55,0.0